Electron affinities of radicals, calculated (gas phase, 298.15 K, ±0.5 kcal/mol):

| radical | anion | electron affinity (kcal/mol) |
| --- | --- | --- |
| N#C[CH]SSCC=O | N#C[CH-]SSCC=O | 63.9 |
| N#CCSS[CH]C=O | N#CCSS[CH-]C=O | 68.0 |